**Reaction enthalpies from bond strengths (computed, isolated molecules, 298.15 K, bond dissociation enthalpies in kJ/mol, ±3 kJ/mol)**

COCC=CC=Cc1ccc(OC)cc1 + F → COCC=CC=Cc1ccc(F)cc1 + CO: ΔH 29.9 kJ/mol
  broken: C-O in COCC=CC=Cc1ccc(OC)cc1 427.7, F-H in F 570.3
  formed: C-F in COCC=CC=Cc1ccc(F)cc1 530.0, O-H in CO 438.1